**Computed proton affinities (gas phase, 298.15 K, ±2 kJ/mol)**

**C=CC(OC=CCN)N(C)C**

| ion formed | atom | proton affinity (kJ/mol) |
| --- | --- | --- |
| C=CC(OC=CC[NH3+])N(C)C | N | 974.6 |
| C=CC(OC=CCN)[NH+](C)C | N | 961.8 |

**C=CC1(N)CCC2CCOC2CC1**

| ion formed | atom | proton affinity (kJ/mol) |
| --- | --- | --- |
| C=CC1([NH3+])CCC2CCOC2CC1 | N | 968.9 |
| C=CC1(N)CCC2CC[OH+]C2CC1 | O | 859.6 |